# Enthalpies of isomers of C10H21BFN2O4PS (computed, isolated molecules, 298.15 K, ±0.3 kcal/mol)

isomer: relative enthalpy (kcal/mol)
- CO[C@]1(B(O)O)C[C@H](NN)CS[C@]1(C(=O)CF)P(C)C: 3.4
- CO[C@]1(B(O)O)C[C@@H](NN)CS[C@@]1(C(=O)CF)P(C)C: 1.3
- CO[C@]1(B(O)O)C[C@H](NN)CS[C@@]1(C(=O)CF)P(C)C: 0.0